## Acidities, calculated (isolated molecules, 298.15 K, ±0.02 eV)

### ON1CCC(C(F)(F)F)C1

| ion formed | atom | deprotonation enthalpy (eV) |
| --- | --- | --- |
| [O-]N1CCC(C(F)(F)F)C1 | O | 15.947 |

### ON1CCC(Cc2ccccc2)C1

| ion formed | atom | deprotonation enthalpy (eV) |
| --- | --- | --- |
| [O-]N1CCC(Cc2ccccc2)C1 | O | 16.163 |